**Fish of single atoms of Li, Li14, computed**

Start (Å):
Li 3.64 0.88 0.03
Li 1.95 1.73 0.04
Li 0.24 2.61 0.07
Li -1.24 1.69 0.00
Li -2.57 0.47 -0.02
Li -3.98 -0.82 0.02
Li -5.37 -1.88 -0.03
Li -5.34 0.02 0.02
Li -5.38 1.85 -0.04
Li -3.97 0.82 0.11
Li -1.20 -1.73 0.07
Li 0.34 -2.49 0.00
Li 2.00 -1.60 -0.02
Li 3.68 -0.91 0.05

Relaxed: Li14
Energy released: 2424 kJ/mol, ±2%

Relaxed positions (Å):
Li 2.51 0.71 0.48
Li 0.67 2.03 -1.50
Li -1.75 4.00 -1.40
Li -0.69 2.43 1.01
Li -1.90 1.01 -1.08
Li -2.29 -1.76 -1.02
Li -4.18 -2.97 0.89
Li -4.83 -0.18 -0.70
Li -3.66 2.43 0.51
Li -2.80 -0.35 1.34
Li -0.01 -0.29 1.05
Li -0.99 -3.00 1.15
Li 0.60 -1.04 -1.30
Li 2.10 -2.38 0.87

**Star of single atoms of Si, Si21**

Start (Å):
Si (0.10, 7.46, 0.07); Si (-0.60, 5.42, 0.08); Si (-1.35, 3.38, 0.08); Si (-2.08, 1.30, -0.06); Si (-2.67, -0.71, -0.00); Si (-3.30, -2.81, -0.00); Si (-4.03, -4.90, -0.09); Si (-2.00, -4.32, 0.02); Si (-0.18, -3.02, 0.01); Si (1.57, -1.76, 0.02); Si (3.32, -0.51, 0.07); Si (5.10, 0.77, 0.02); Si (6.84, 2.03, -0.01); Si (3.29, 2.36, 0.01); Si (1.02, 2.36, -0.07); Si (-3.28, 2.26, -0.06); Si (-5.46, 2.39, -0.10); Si (-5.03, 0.92, 0.09); Si (2.00, -4.34, -0.03); Si (3.76, -5.56, 0.03); Si (3.21, -2.74, -0.09)

Relaxed: Si21
Energy released: 3408 kJ/mol, ±2%

**Stick-man of single atoms of Cl and Na, Na11Cl9**

Start (Å):
Cl (1.24, 2.23, 0.04); Na (-1.26, 2.31, 0.00); Cl (-2.45, 0.04, 0.03); Na (-1.18, -2.18, 0.03); Na (1.24, -2.26, -0.02); Cl (-0.09, -4.99, -0.01); Cl (0.05, -7.53, 0.09); Na (0.02, -10.03, -0.06); Na (-5.80, -1.62, -0.11); Na (-3.98, -2.89, 0.10); Na (-1.89, -3.88, 0.11); Na (1.94, -4.04, 0.13); Cl (3.94, -2.85, 0.02); Na (5.92, -1.86, 0.10); Cl (-4.14, -16.74, -0.01); Cl (-3.06, -14.75, 0.04); Na (-1.73, -12.98, 0.07); Cl (1.81, -12.85, 0.10); Cl (3.06, -14.87, -0.04); Na (4.22, -16.85, 0.03)

Relaxed: Na11Cl9
Energy released: 2485 kJ/mol, ±2%

Relaxed positions (Å):
Cl -0.37 -1.75 -0.43
Na -2.48 -0.52 -1.04
Cl -3.83 -2.18 -2.35
Na -1.84 -3.85 -1.52
Na 1.62 -3.41 -0.52
Cl 0.32 -5.39 -1.66
Cl 4.25 -8.59 0.10
Na 2.13 -9.85 0.83
Na -5.18 -4.12 -1.15
Na -4.16 -6.69 0.59
Na -0.57 -7.13 0.13
Na 2.58 -7.03 -1.34
Cl 3.68 -4.83 -0.04
Na 3.72 -6.68 1.74
Cl 0.62 -9.12 -1.25
Cl -2.46 -8.71 1.30
Na -0.57 -9.21 3.08
Cl 1.22 -7.49 2.23
Cl 0.31 -11.39 1.99
Na -1.15 -10.61 -0.04

Heated to 2200 K, 1.5 ps at each temperature: Na10Cl8 and NaCl

**Table of single atoms of Cl, Na and O, Na2Cl16O4**

Start (Å):
Cl (-4.71, -3.05, 0.07); Cl (-2.39, -3.17, 0.04); Cl (-0.28, -2.99, -0.05); Cl (2.05, -3.04, -0.16); Cl (4.15, -3.12, -0.02); Cl (4.73, -1.32, -0.04); Cl (4.60, 0.86, -0.04); Cl (4.56, 3.20, -0.01); Cl (2.49, 3.14, 0.03); Cl (0.28, 3.12, -0.03); Cl (-2.04, 3.02, 0.04); Cl (-4.24, 2.99, -0.09); Cl (-4.66, 1.35, -0.06); Cl (-4.66, -0.92, -0.02); O (-4.64, -3.06, -2.40); O (-4.60, -3.14, -4.61); Na (-4.67, 3.06, -2.33); Na (-4.72, 3.08, -4.61); Cl (4.59, -3.11, -2.25); Cl (4.66, -3.05, -4.66); O (4.60, 3.05, -2.24); O (4.74, 3.03, -4.68)

Relaxed: Na2Cl4O2, 6 Cl2 (chlorine) and O2 (oxygen)
Energy released: 2369 kJ/mol, ±2%

Heated to 2200 K, 1.5 ps at each temperature: Na2Cl2, 7 Cl2 (chlorine) and 2 O2